Bonds broken and formed (calculated, gas phase, 298.15 K, bond dissociation enthalpies in kJ/mol, ±2 kJ/mol)

C#CC=C(O)Cc1ccc(F)cc1 + hydrogen ([H][H]) -> C#CC=C(O)Cc1ccccc1 + hydrogen fluoride (F); broken C-F in C#CC=C(O)Cc1ccc(F)cc1 529.4, H-H in hydrogen ([H][H]) 435.4; formed C-H in C#CC=C(O)Cc1ccccc1 472.5, F-H in hydrogen fluoride (F) 570.3; ΔH 964.8 - 1042.8 = -78.0 kJ/mol

C#CCCC(O)=CC(F)F + water (O) -> hydrogen peroxide (OO) + C#CCCC=CC(F)F; broken O-C in C#CCCC(O)=CC(F)F 462.1, O-H in water (O) 496.4; formed O-O in hydrogen peroxide (OO) 209.5, C-H in C#CCCC=CC(F)F 455.9; ΔH 958.5 - 665.4 = 293.1 kJ/mol